**Computed conformers (isolated molecules, atoms numbered as in the SMILES, hydrogens last, machine-learned potential, ±0.1 kcal/mol)**

CO[C@@H](O)[C@H](O)CB(O)O

{"conformer": "1", "shape": "C1-O2-C3-O4 67°; O2-C3-O4-H15 65°; O2-C3-C5-O6 56°; C3-C5-O6-H17 -46°; C3-C5-C7-B8 174°; hydrogen bond O6-H···O2 2.15 Å; hydrogen bond O9-H···O6 1.90 Å", "energy_above_the_lowest_kcal_per_mol": 0.00}
{"conformer": "2", "shape": "C1-O2-C3-O4 69°; O2-C3-O4-H15 61°; O2-C3-C5-O6 57°; C3-C5-O6-H17 -47°; C3-C5-C7-B8 173°; hydrogen bond O6-H···O2 2.16 Å; hydrogen bond O10-H···O6 1.90 Å", "energy_above_the_lowest_kcal_per_mol": 2.99}
{"conformer": "3", "shape": "C1-O2-C3-O4 71°; O2-C3-O4-H15 53°; O2-C3-C5-O6 -174°; C3-C5-O6-H17 42°; C3-C5-C7-B8 -82°; hydrogen bond O6-H···O4 2.19 Å; hydrogen bond O10-H···O2 1.82 Å", "energy_above_the_lowest_kcal_per_mol": 3.98}
{"conformer": "4", "shape": "C1-O2-C3-O4 72°; O2-C3-O4-H15 51°; O2-C3-C5-O6 -178°; C3-C5-O6-H17 43°; C3-C5-C7-B8 -67°; hydrogen bond O6-H···O4 2.28 Å", "energy_above_the_lowest_kcal_per_mol": 6.12}

CSc1cc(C)[nH]n1

{"conformer": "1", "shape": "C1-S2-C3-C4 179°", "energy_above_the_lowest_kcal_per_mol": 0.00}
{"conformer": "2", "shape": "C1-S2-C3-C4 179°", "energy_above_the_lowest_kcal_per_mol": 0.09}

O=C(N[C@@H]1CC[C@@H]2CCN[C@@H]2CC1)c1cnco1

{"conformer": "1", "shape": "O1-C2-N3-C4 -3°; C2-N3-C4-C5 -80°; O1-C2-C14-C15 -2°", "energy_above_the_lowest_kcal_per_mol": 0.00}
{"conformer": "2", "shape": "O1-C2-N3-C4 -1°; C2-N3-C4-C5 -155°; O1-C2-C14-C15 1°", "energy_above_the_lowest_kcal_per_mol": 0.47}
{"conformer": "3", "shape": "O1-C2-N3-C4 2°; C2-N3-C4-C5 -152°; O1-C2-C14-C15 2°", "energy_above_the_lowest_kcal_per_mol": 2.05}
{"conformer": "4", "shape": "O1-C2-N3-C4 1°; C2-N3-C4-C5 -155°; O1-C2-C14-C15 1°", "energy_above_the_lowest_kcal_per_mol": 2.07}
{"conformer": "5", "shape": "O1-C2-N3-C4 4°; C2-N3-C4-C5 -140°; O1-C2-C14-C15 0°", "energy_above_the_lowest_kcal_per_mol": 2.09}

O=C(N[C@@H]1CC[C@@H]2CCN[C@H]2CC1)c1cnco1

{"conformer": "1", "shape": "O1-C2-N3-C4 -1°; C2-N3-C4-C5 -75°; O1-C2-C14-C15 0°", "energy_above_the_lowest_kcal_per_mol": 0.00}
{"conformer": "2", "shape": "O1-C2-N3-C4 -2°; C2-N3-C4-C5 -75°; O1-C2-C14-C15 0°", "energy_above_the_lowest_kcal_per_mol": 0.50}
{"conformer": "3", "shape": "O1-C2-N3-C4 3°; C2-N3-C4-C5 -159°; O1-C2-C14-C15 2°", "energy_above_the_lowest_kcal_per_mol": 0.66}
{"conformer": "4", "shape": "O1-C2-N3-C4 -3°; C2-N3-C4-C5 58°; O1-C2-C14-C15 0°", "energy_above_the_lowest_kcal_per_mol": 1.95}
{"conformer": "5", "shape": "O1-C2-N3-C4 -2°; C2-N3-C4-C5 -73°; O1-C2-C14-C15 0°", "energy_above_the_lowest_kcal_per_mol": 2.05}

O=C(N[C@@H]1CC[C@H]2CCN[C@H]2CC1)c1cnco1

{"conformer": "1", "shape": "O1-C2-N3-C4 2°; C2-N3-C4-C5 -155°; O1-C2-C14-C15 1°", "energy_above_the_lowest_kcal_per_mol": 0.00}
{"conformer": "2", "shape": "O1-C2-N3-C4 0°; C2-N3-C4-C5 65°; O1-C2-C14-C15 -1°", "energy_above_the_lowest_kcal_per_mol": 1.57}
{"conformer": "3", "shape": "O1-C2-N3-C4 -2°; C2-N3-C4-C5 -79°; O1-C2-C14-C15 1°", "energy_above_the_lowest_kcal_per_mol": 1.88}
{"conformer": "4", "shape": "O1-C2-N3-C4 -4°; C2-N3-C4-C5 -78°; O1-C2-C14-C15 -178°", "energy_above_the_lowest_kcal_per_mol": 3.08}
{"conformer": "5", "shape": "O1-C2-N3-C4 1°; C2-N3-C4-C5 64°; O1-C2-C14-C15 0°", "energy_above_the_lowest_kcal_per_mol": 3.70}

C[C@@H](/N=C(/O)c1cnccn1)O[C@@H]1CC[C@@H](F)C[C@H](C(F)F)C1

{"conformer": "1", "shape": "C1-C2-N3-C4 -99°; N3-C4-O5-H28 1°; N3-C4-C6-C7 -151°; C1-C2-O12-C13 174°; C2-O12-C13-C14 -84°", "energy_above_the_lowest_kcal_per_mol": 0.00}
{"conformer": "2", "shape": "C1-C2-N3-C4 -100°; N3-C4-O5-H28 1°; N3-C4-C6-C7 -150°; C1-C2-O12-C13 158°; C2-O12-C13-C14 -161°", "energy_above_the_lowest_kcal_per_mol": 0.77}
{"conformer": "3", "shape": "C1-C2-N3-C4 91°; N3-C4-O5-H28 -1°; N3-C4-C6-C7 128°; C1-C2-O12-C13 153°; C2-O12-C13-C14 -84°", "energy_above_the_lowest_kcal_per_mol": 1.95}
{"conformer": "4", "shape": "C1-C2-N3-C4 -179°; N3-C4-O5-H28 2°; N3-C4-C6-C7 -135°; C1-C2-O12-C13 89°; C2-O12-C13-C14 -96°", "energy_above_the_lowest_kcal_per_mol": 1.99}
{"conformer": "5", "shape": "C1-C2-N3-C4 -122°; N3-C4-O5-H28 9°; N3-C4-C6-C7 62°; C1-C2-O12-C13 165°; C2-O12-C13-C14 -145°", "energy_above_the_lowest_kcal_per_mol": 3.06}